## Proton affinities, computed (gas phase, 298.15 K, from a machine-learned potential, ±2 kJ/mol)

### C=CSC(Br)C=C

ion formed	atom	proton affinity (kJ/mol)
C=C[SH+]C(Br)C=C	S	813

### CSCC(O)CC(C)=O

ion formed	atom	proton affinity (kJ/mol)
CSCC(O)CC(C)=[OH+]	O	881
C[SH+]CC(O)CC(C)=O	S	871

### COc1coc(F)c1N

ion formed	atom	proton affinity (kJ/mol)
COc1coc(F)c1[NH3+]	N	871
C[OH+]c1coc(F)c1N	O	779